Calculated enthalpies of isomers of C8H16N2O (gas phase, 298.15 K, ±0.9 kJ/mol)

isomer: enthalpy above the lowest of these (kJ/mol)
C=CCC/C(=N\CCN)OC: 0
C=CCC/C(=N/CCN)OC: 15